Reaction thermochemistry (computed, isolated molecules, 298.15 K, ±0.03 eV)

| reaction | type | heat of reaction (eV) |
| --- | --- | --- |
| CC(=O)Oc1ccc2cccc(C3CC3)c2c1 + nitric acid, O[N+](=O)[O-] → CC(=O)Oc1ccc2c([N+](=O)[O-])ccc(C3CC3)c2c1 + water, O | nitration of the aromatic ring with nitric acid | -1.175 |
| CC(=O)Oc1ccc2cccc(C3CC3)c2c1 + chlorine, ClCl → CC(=O)Oc1ccc2cccc(C3(Cl)CC3)c2c1 + hydrogen chloride, Cl | chlorination of a saturated carbon | -1.272 |
| CC(=O)Oc1ccc2cccc(C3CC3)c2c1 + chlorine, ClCl → CC(=O)Oc1ccc2cccc(C3CC3Cl)c2c1 + hydrogen chloride, Cl | chlorination of a saturated carbon | -1.251 |
| CC(=O)Oc1ccc2cccc(C3CC3)c2c1 + nitric acid, O[N+](=O)[O-] → CC(=O)Oc1ccc2cc([N+](=O)[O-])cc(C3CC3)c2c1 + water, O | nitration of the aromatic ring with nitric acid | -1.353 |
| CC(=O)Oc1ccc2cccc(C3CC3)c2c1 + chlorine, ClCl → CC(=O)Oc1ccc2c(Cl)ccc(C3CC3)c2c1 + hydrogen chloride, Cl | chlorination of the aromatic ring | -1.268 |
| CC(=O)Oc1ccc2cccc(C3CC3)c2c1 + chlorine, ClCl → CC(=O)Oc1ccc2ccc(Cl)c(C3CC3)c2c1 + hydrogen chloride, Cl | chlorination of the aromatic ring | -1.220 |
| CC(=O)Oc1ccc2cccc(C3CC3)c2c1 + hydrogen, [H][H] → CCCc1cccc2ccc(OC(C)=O)cc12 | opening of the three-membered ring with hydrogen | -1.555 |
| CC(=O)Oc1ccc2cccc(C3CC3)c2c1 + water, O → acetic acid, CC(=O)O + Oc1ccc2cccc(C3CC3)c2c1 | hydrolysis of the C(=O)-O bond | -0.097 |
| C#CN1CCC(CC)CC1 + hydrogen, [H][H] → C=CN1CCC(CC)CC1 | hydrogenation of the C#C bond to C=C | -1.807 |
| C#CN1CCC(CC)CC1 + chlorine, ClCl → C#CN1CCC(CCCl)CC1 + hydrogen chloride, Cl | chlorination of a saturated carbon | -1.260 |
| C#CN1CCC(CC)CC1 + methane, C → C#CN1CCC(C)CC1 + ethane, CC | exchange of groups with methane | 0.094 |
| C#CN1CCC(CC)CC1 + chlorine, ClCl → C#CN1CCC(CC)CC1Cl + hydrogen chloride, Cl | chlorination of a saturated carbon | -1.258 |
| CC(=O)CC(=O)OCN(C)C + chlorine, ClCl → CC(=O)C(Cl)C(=O)OCN(C)C + hydrogen chloride, Cl | chlorination of a saturated carbon | -1.041 |
| CC(=O)CC(=O)OCN(C)C + methane, C → 2-butanone, CCC(C)=O + CN(C)COC=O | exchange of groups with methane | 0.352 |
| CC(=O)CC(=O)OCN(C)C + methanol, CO → COC(C)(O)CC(=O)OCN(C)C | addition of methanol to the carbonyl group | -0.413 |
| CC(=O)CC(=O)OCN(C)C + chlorine, ClCl → CC(=O)CC(=O)OC(Cl)N(C)C + hydrogen chloride, Cl | chlorination of a saturated carbon | -1.336 |
| CC(=O)CC(=O)OCN(C)C + hydroxylamine, NO → CC(CC(=O)OCN(C)C)=NO + water, O | oxime formation | -0.465 |
| CC(=O)CC(=O)OCN(C)C + methane, C → ethane, CC + CN(C)COC(=O)CC=O | exchange of groups with methane | 0.484 |
| CC(=O)CC(=O)OCN(C)C + methylamine, CN → CN=C(C)CC(=O)OCN(C)C + water, O | imine formation with methylamine | -0.003 |
| CC(=O)CC(=O)OCN(C)C + hydrogen, [H][H] → CC(O)CC(=O)OCN(C)C | hydrogenation of the C=O bond | -0.745 |
| CC(=O)c1cccc(N(C)C)n1 + hydrogen, [H][H] → CC(O)c1cccc(N(C)C)n1 | hydrogenation of the C=O bond | -0.620 |
| CC(=O)c1cccc(N(C)C)n1 + hydroxylamine, NO → CC(=NO)c1cccc(N(C)C)n1 + water, O | oxime formation | -0.455 |
| CC(=O)c1cccc(N(C)C)n1 + water, O → CN(C)c1cccc(C(C)(O)O)n1 | hydration of the carbonyl group | -0.198 |
| CC(=O)c1cccc(N(C)C)n1 + chlorine, ClCl → CC(=O)c1cc(Cl)cc(N(C)C)n1 + hydrogen chloride, Cl | chlorination of the aromatic ring | -1.281 |
| CC(=O)c1cccc(N(C)C)n1 + methylamine, CN → CN=C(C)c1cccc(N(C)C)n1 + water, O | imine formation with methylamine | -0.020 |
| CC(=O)c1cccc(N(C)C)n1 + chlorine, ClCl → CC(=O)c1nc(N(C)C)ccc1Cl + hydrogen chloride, Cl | chlorination of the aromatic ring | -1.008 |
| CC(=O)c1cccc(N(C)C)n1 + hydrogen cyanide, C#N → CN(C)c1cccc(C(C)(O)C#N)n1 | addition of hydrogen cyanide to the carbonyl group | -0.462 |
| CC(=O)c1cccc(N(C)C)n1 + nitric acid, O[N+](=O)[O-] → CC(=O)c1nc(N(C)C)ccc1[N+](=O)[O-] + water, O | nitration of the aromatic ring with nitric acid | -1.060 |
| CC(O)C(O)C(C)(C)C + methane, C → CC(O)C(C)(C)C + ethanol, CCO | exchange of groups with methane | 0.266 |
| CC(O)C(O)C(C)(C)C → CC(O)C(=O)C(C)(C)C + hydrogen, [H][H] | loss of hydrogen from the alcohol | 0.602 |
| CC(O)C(O)C(C)(C)C → CC(=O)C(O)C(C)(C)C + hydrogen, [H][H] | loss of hydrogen from the alcohol | 0.559 |
| CC(O)C(O)C(C)(C)C → C=CC(O)C(C)(C)C + water, O | loss of water | 0.499 |
| CC(O)C(O)C(C)(C)C + chlorine, ClCl → CC(O)C(O)C(C)(C)CCl + hydrogen chloride, Cl | chlorination of a saturated carbon | -1.243 |
| CC(O)C(O)C(C)(C)C + methane, C → CC(C)(C)CO + 2-propanol, CC(C)O | exchange of groups with methane | 0.192 |
| CC(O)C(O)C(C)(C)C + chlorine, ClCl → CC(C)(C)C(O)C(O)CCl + hydrogen chloride, Cl | chlorination of a saturated carbon | -1.270 |
| Nc1ccc(COCc2ccc(N)cc2)cc1 + methane, C → COCc1ccc(N)cc1 + Cc1ccc(N)cc1 | exchange of groups with methane | 0.267 |
| Nc1ccc(COCc2ccc(N)cc2)cc1 + nitric acid, O[N+](=O)[O-] → Nc1ccc(COCc2ccc(N)c([N+](=O)[O-])c2)cc1 + water, O | nitration of the aromatic ring with nitric acid | -1.499 |
| Nc1ccc(COCc2ccc(N)cc2)cc1 + chlorine, ClCl → Nc1ccc(COCc2ccc(N)cc2Cl)cc1 + hydrogen chloride, Cl | chlorination of the aromatic ring | -1.261 |
| Nc1ccc(COCc2ccc(N)cc2)cc1 + chlorine, ClCl → Nc1ccc(COCc2ccc(N)c(Cl)c2)cc1 + hydrogen chloride, Cl | chlorination of the aromatic ring | -1.331 |
| Nc1ccc(COCc2ccc(N)cc2)cc1 + nitric acid, O[N+](=O)[O-] → Nc1ccc(COCc2ccc(N)cc2[N+](=O)[O-])cc1 + water, O | nitration of the aromatic ring with nitric acid | -1.244 |
| Nc1ccc(COCc2ccc(N)cc2)cc1 + chlorine, ClCl → Nc1ccc(COC(Cl)c2ccc(N)cc2)cc1 + hydrogen chloride, Cl | chlorination of a saturated carbon | -1.476 |